**Computed enthalpies of isomers (gas phase, 298.15 K)**

C9H12N2O6 (±0.3 kcal/mol)

isomer: relative enthalpy (kcal/mol)
- NC(=O)[C@H](C=O)[C@H](CO)[C@]1(C=O)C[C@H]1[N+](=O)[O-]: 2.3
- NC(=O)[C@H](C=O)[C@H](CO)[C@@]1(C=O)C[C@H]1[N+](=O)[O-]: 0.6
- NC(=O)[C@H](C=O)[C@H](CO)[C@@]1(C=O)C[C@@H]1[N+](=O)[O-]: 1.4
- NC(=O)[C@H](C=O)[C@@H](CO)[C@]1(C=O)C[C@H]1[N+](=O)[O-]: 0.0

C10H16F4 (±0.6 kcal/mol)

- CC(C)[C@H]1CC[C@@H](F)[C@@H](C(F)(F)F)C1: 0.0
- CC[C@]1(C)CC[C@H](F)C[C@H]1C(F)(F)F: 0.8

C13H15NOS2 (±0.3 kcal/mol)

- C(=N\[C@H]1CCCCS1)/c1ccc2c(c1)SCO2: 0.0
- C(=N/[C@H]1CCCCS1)/c1ccc2c(c1)SCO2: 4.6